Acidities of CC(=O)COC(=O)C(O)NC(C)=O (computed, gas phase, 298.15 K, ±0.6 kcal/mol):

ion formed                     atom  deprotonation enthalpy (kcal/mol)
CC(=O)COC(=O)C(O)[N-]C(C)=O    N     340.6
[CH2-]C(=O)COC(=O)C(O)NC(C)=O  C     340.9
CC(=O)COC(=O)C([O-])NC(C)=O    O     346.9
CC(=O)[CH-]OC(=O)C(O)NC(C)=O   C     351.5
CC(=O)COC(=O)[C-](O)NC(C)=O    C     355.0
[CH2-]C(=O)NC(O)C(=O)OCC(C)=O  C     356.8